Conformers (calculated, gas phase, atoms numbered as in the SMILES, hydrogens last, ±0.004 eV)

**CS(=O)(=O)c1cnoc1C(=O)Oc1nccnn1**

| conformer | shape | energy above the lowest (eV) |
| --- | --- | --- |
| 1 | C1-S2-C5-C6 118°; O8-C9-C10-O11 -166°; C9-C10-O12-C13 -175°; C10-O12-C13-N14 -106° | 0.000 |
| 2 | C1-S2-C5-C6 111°; O8-C9-C10-O11 12°; C9-C10-O12-C13 -165°; C10-O12-C13-N14 52° | 0.006 |
| 3 | C1-S2-C5-C6 -118°; O8-C9-C10-O11 164°; C9-C10-O12-C13 173°; C10-O12-C13-N14 -72° | 0.011 |

**CC[C@@]1(/N=C/c2csnc2COc2c[nH]cn2)[C@H]2O[C@H]2O[C@@]1(C)F**

| conformer | shape | energy above the lowest (eV) |
| --- | --- | --- |
| 1 | C1-C2-C3-N4 60°; C2-C3-N4-C5 61°; N4-C5-C6-C7 13°; N9-C10-C11-O12 -115°; C10-C11-O12-C13 -121° | 0.000 |
| 2 | C1-C2-C3-N4 60°; C2-C3-N4-C5 136°; N4-C5-C6-C7 1°; N9-C10-C11-O12 -122°; C10-C11-O12-C13 -137° | 0.013 |
| 3 | C1-C2-C3-N4 58°; C2-C3-N4-C5 55°; N4-C5-C6-C7 -13°; N9-C10-C11-O12 125°; C10-C11-O12-C13 154° | 0.080 |
| 4 | C1-C2-C3-N4 -161°; C2-C3-N4-C5 150°; N4-C5-C6-C7 15°; N9-C10-C11-O12 176°; C10-C11-O12-C13 90° | 0.117 |